# Bond dissociation enthalpies of COCC1COC(=O)C1CO, computed (gas phase, 298.15 K, ±2 kJ/mol)

bond: radicals formed; bond dissociation enthalpy (kJ/mol)
C-O: [CH3] (methyl radical) + [O]CC1COC(=O)C1CO; 353.9
C-C: COCC1[CH]C(=O)OC1 + [CH2]O; 355.1
C-O: C[O] (methoxy radical) + [CH2]C1COC(=O)C1CO; 360.3
C-C: [CH2]OC + O=C1OC[CH]C1CO; 362.4
C-H: COCC1COC(=O)[C]1CO + [H] (hydrogen atom); 390.4
C-H: COCC1COC(=O)C1[CH]O + [H] (hydrogen atom); 395.3
C-H: CO[CH]C1COC(=O)C1CO + [H] (hydrogen atom); 395.4
C-O: [CH2]C1C(=O)OCC1COC + [OH] (hydroxyl radical); 404.6
C-H: [CH2]OCC1COC(=O)C1CO + [H] (hydrogen atom); 404.9
C-H: COCC1[CH]OC(=O)C1CO + [H] (hydrogen atom); 407.4
C-H: COC[C]1COC(=O)C1CO + [H] (hydrogen atom); 410.7
O-H: COCC1COC(=O)C1C[O] + [H] (hydrogen atom); 448.3